A relaxed molecule, computed positions (Å). Atoms in the order of the SMILES, hydrogens last

# CC(=O)O[SiH2]COc1ccccc1

Bonds of each atom but hydrogen, with their lengths:
C1: C2 1.496, H14 1.089, H15 1.084, H16 1.087
C2: C1 1.496, O3 1.206, O4 1.346
O3: C2 1.206
O4: C2 1.346, Si5 1.681
Si5: O4 1.681, C6 1.872, H17 1.467, H18 1.471
C6: Si5 1.872, O7 1.424, H19 1.093, H20 1.097
O7: C6 1.424, C8 1.364
C8: O7 1.364, C9 1.391, C13 1.396
C9: C8 1.391, C10 1.394, H21 1.079
C10: C9 1.394, C11 1.386, H22 1.082
C11: C10 1.386, C12 1.394, H23 1.080
C12: C11 1.394, C13 1.384, H24 1.081
C13: C8 1.396, C12 1.384, H25 1.080

Double bond: C2=O3
Aromatic bonds: C8:C9, C8:C13, C9:C10, C10:C11, C11:C12, C12:C13

Angles: C1–C2–O3 126°, C1–C2–O4 113°, O3–C2–O4 122°, C2–O4–Si5 118°, O4–Si5–C6 111°, Si5–C6–O7 107°, C6–O7–C8 117°, O7–C8–C9 124°, O7–C8–C13 115°, C9–C8–C13 120°, C8–C9–C10 119°, C9–C10–C11 121°, C10–C11–C12 119°, C11–C12–C13 121°, C8–C13–C12 120°

Positions:
C1 -0.948 1.142 -4.086
C2 -0.297 1.692 -2.856
O3 -0.796 2.480 -2.092
O4 0.945 1.208 -2.666
Si5 1.781 1.693 -1.291
C6 0.906 1.143 0.270
O7 0.834 -0.279 0.233
C8 0.210 -0.904 1.273
C9 -0.386 -0.242 2.341
C10 -1.002 -0.988 3.345
C11 -1.025 -2.373 3.294
C12 -0.421 -3.024 2.219
C13 0.193 -2.299 1.213
H14 -1.018 0.059 -3.999
H15 -1.934 1.576 -4.203
H16 -0.329 1.361 -4.952
H17 3.069 1.004 -1.423
H18 1.957 3.153 -1.276
H19 -0.091 1.588 0.322
H20 1.470 1.479 1.149
H21 -0.382 0.835 2.401
H22 -1.468 -0.470 4.173
H23 -1.506 -2.942 4.076
H24 -0.430 -4.104 2.165
H25 0.667 -2.785 0.373